Relaxed molecules, calculated positions (Å). Atoms in the order of the SMILES, hydrogens last

CC(=O)O[C@@H](CC(N)=O)c1ccco1

atom x y z
C1 2.502 -0.014 -2.183
C2 1.122 -0.389 -1.732
O3 0.265 -0.874 -2.423
O4 0.956 -0.102 -0.423
C5 -0.341 -0.439 0.124
C6 -0.114 -0.623 1.609
C7 0.799 -1.808 1.860
N8 1.655 -1.667 2.904
O9 0.735 -2.825 1.199
C10 -1.333 0.620 -0.185
C11 -2.287 0.732 -1.142
C12 -2.905 2.007 -0.948
C13 -2.274 2.572 0.110
O14 -1.310 1.744 0.593
H15 2.611 -0.248 -3.236
H16 2.664 1.048 -2.013
H17 3.238 -0.562 -1.598
H18 -0.665 -1.374 -0.324
H19 0.282 0.294 2.044
H20 -1.072 -0.833 2.088
H21 2.289 -2.419 3.101
H22 1.772 -0.791 3.372
H23 -2.499 -0.001 -1.899
H24 -3.706 2.442 -1.519
H25 -2.386 3.510 0.621

N#CC=C=CCB(O)O

atom x y z
N1 -0.084 4.057 -2.386
C2 0.368 3.231 -1.712
C3 0.951 2.237 -0.863
C4 0.528 0.992 -0.860
C5 0.103 -0.242 -0.858
C6 -0.972 -0.779 0.053
B7 -0.336 -1.716 1.161
O8 0.347 -1.232 2.238
O9 -0.447 -3.061 1.022
H10 1.762 2.556 -0.222
H11 0.578 -0.938 -1.542
H12 -1.502 0.055 0.515
H13 -1.687 -1.347 -0.539
H14 0.403 -0.277 2.260
H15 -0.009 -3.535 1.732